Proton affinities of CC(N)CC[N+](=O)[O-] (computed, gas phase, 298.15 K, from a machine-learned potential, ±1.9 kJ/mol)

ion formed,atom,proton affinity (kJ/mol)
CC([NH3+])CC[N+](=O)[O-],N,922.2